## Calculated dissociation curves (isolated molecules, molecules kept rigid in the shapes that they have in contact, zero with the same shapes far apart, from a machine-learned potential, ±0.1 kcal/mol)

### CO and CP, H···P

distance (Å): interaction energy (kcal/mol)
2.15: -1.8
2.35: -3.4
2.55: -3.8
2.75: -3.6
2.95: -3.2
3.25: -2.5
3.55: -1.9
4.05: -1.2
4.55: -0.8
5.55: -0.4
6.55: -0.2
8.55: -0.1

### C#C/C=C/P and c1ccncc1, P···N

3.58: -2.7
3.78: -3.8
3.98: -4.1
4.18: -3.9
4.38: -3.5
4.68: -2.8
4.98: -2.2
5.48: -1.4
5.98: -0.9
6.98: -0.4
7.98: -0.2
9.98: 0.0

### C=CC[SiH2]C and CCl, C···Cl

3.45: -2.0
3.65: -2.8
3.85: -3.0
4.05: -2.9
4.25: -2.6
4.55: -2.1
4.85: -1.7
5.35: -1.1
5.85: -0.7
6.85: -0.3
7.85: -0.1
9.85: 0.0